# Tautomers, calculated (isolated molecules, 298.15 K, from a machine-learned potential, ±1.7 kJ/mol)

tautomer A: tautomer B | ΔH (A to B) (kJ/mol) | ΔG (A to B) (kJ/mol)
- N#Cc1nn[nH]n1: N#Cc1nnn[nH]1 | 12.5 | 12.0
- N#Cc1n[nH]ncc1=N: N#Cc1nnncc1N | -24.2 | -25.1
- N#CC1=C(N=N)NSN1: N#Cc1nsnc1NN | -176.3 | -176.4
- N#Cc1ns[nH]c1=NN: N#Cc1nsnc1NN | -76.3 | -76.5